## Calculated proton affinities (gas phase, 298.15 K, from a machine-learned potential, ±2 kJ/mol)

### C[Si](C)(C)NC(=O)NCN

| ion formed | atom | proton affinity (kJ/mol) |
| --- | --- | --- |
| C[Si](C)(C)NC(=[OH+])NCN | O | 958 |
| C[Si](C)(C)NC(=O)NC[NH3+] | N | 950 |

### C[Si](C)(C)NC(=O)NCl

| ion formed | atom | proton affinity (kJ/mol) |
| --- | --- | --- |
| C[Si](C)(C)NC(=[OH+])NCl | O | 881 |

### C[Si](C)(C)NC(=O)N[SiH3]

| ion formed | atom | proton affinity (kJ/mol) |
| --- | --- | --- |
| C[Si](C)(C)NC(=[OH+])N[SiH3] | O | 908 |